Computed electron affinities of radicals (gas phase, 298.15 K, ±0.03 eV)

radical: anion | electron affinity (eV)
- O=C(Nc1ncsn1)c1ccc2c(c1)CC[N]C2: O=C(Nc1ncsn1)c1ccc2c(c1)CC[N-]C2 | 1.329
- COC([S])NC(=O)c1ccccc1: COC([S-])NC(=O)c1ccccc1 | 2.877
- O=C([N]c1ncsn1)c1ccc2c(c1)CCNC2: O=C([N-]c1ncsn1)c1ccc2c(c1)CCNC2 | 3.205
- COC(S)[N]C(=O)c1ccccc1: COC(S)[N-]C(=O)c1ccccc1 | 3.430